**Effects of one substituent (calculated, gas phase, 298.15 K, machine-learned potential, ±0.03 eV)**

**Bond dissociation enthalpy**

{"substituent": "tert-butyl", "molecule": "CC(C)(C)c1ccc(Cc2ccccc2)cn1", "product": "CC(C)(C)c1c[c]c(Cc2ccccc2)cn1 + [H]", "bond_dissociation_enthalpy_ev": 4.851}
{"substituent": "isopropyl", "molecule": "CC(C)c1ccc(Cc2ccccc2)cn1", "product": "CC(C)c1c[c]c(Cc2ccccc2)cn1 + [H]", "bond_dissociation_enthalpy_ev": 4.857}
{"substituent": "ethyl", "molecule": "CCc1ccc(Cc2ccccc2)cn1", "product": "CCc1c[c]c(Cc2ccccc2)cn1 + [H]", "bond_dissociation_enthalpy_ev": 4.862}
{"substituent": "methyl", "molecule": "Cc1ccc(Cc2ccccc2)cn1", "product": "Cc1c[c]c(Cc2ccccc2)cn1 + [H]", "bond_dissociation_enthalpy_ev": 4.863}
{"substituent": "H", "molecule": "c1ccc(Cc2cccnc2)cc1", "product": "[c]1ccncc1Cc1ccccc1 + [H]", "bond_dissociation_enthalpy_ev": 4.867}
{"substituent": "acetyl", "molecule": "CC(=O)c1ccc(Cc2ccccc2)cn1", "product": "CC(=O)c1c[c]c(Cc2ccccc2)cn1 + [H]", "bond_dissociation_enthalpy_ev": 4.871}
{"substituent": "amino", "molecule": "Nc1ccc(Cc2ccccc2)cn1", "product": "Nc1c[c]c(Cc2ccccc2)cn1 + [H]", "bond_dissociation_enthalpy_ev": 4.872}
{"substituent": "methylthio", "molecule": "CSc1ccc(Cc2ccccc2)cn1", "product": "CSc1c[c]c(Cc2ccccc2)cn1 + [H]", "bond_dissociation_enthalpy_ev": 4.874}
{"substituent": "formyl", "molecule": "O=Cc1ccc(Cc2ccccc2)cn1", "product": "O=Cc1c[c]c(Cc2ccccc2)cn1 + [H]", "bond_dissociation_enthalpy_ev": 4.882}
{"substituent": "methoxy", "molecule": "COc1ccc(Cc2ccccc2)cn1", "product": "COc1c[c]c(Cc2ccccc2)cn1 + [H]", "bond_dissociation_enthalpy_ev": 4.883}
{"substituent": "acetamido", "molecule": "CC(=O)Nc1ccc(Cc2ccccc2)cn1", "product": "CC(=O)Nc1c[c]c(Cc2ccccc2)cn1 + [H]", "bond_dissociation_enthalpy_ev": 4.883}
{"substituent": "methoxycarbonyl", "molecule": "COC(=O)c1ccc(Cc2ccccc2)cn1", "product": "COC(=O)c1c[c]c(Cc2ccccc2)cn1 + [H]", "bond_dissociation_enthalpy_ev": 4.883}
{"substituent": "methylsulfonyl", "molecule": "CS(=O)(=O)c1ccc(Cc2ccccc2)cn1", "product": "CS(=O)(=O)c1c[c]c(Cc2ccccc2)cn1 + [H]", "bond_dissociation_enthalpy_ev": 4.883}
{"substituent": "hydroxymethyl", "molecule": "OCc1ccc(Cc2ccccc2)cn1", "product": "OCc1c[c]c(Cc2ccccc2)cn1 + [H]", "bond_dissociation_enthalpy_ev": 4.884}
{"substituent": "bromo", "molecule": "Brc1ccc(Cc2ccccc2)cn1", "product": "Brc1c[c]c(Cc2ccccc2)cn1 + [H]", "bond_dissociation_enthalpy_ev": 4.886}
{"substituent": "hydroxy", "molecule": "Oc1ccc(Cc2ccccc2)cn1", "product": "Oc1c[c]c(Cc2ccccc2)cn1 + [H]", "bond_dissociation_enthalpy_ev": 4.892}
{"substituent": "chloro", "molecule": "Clc1ccc(Cc2ccccc2)cn1", "product": "Clc1c[c]c(Cc2ccccc2)cn1 + [H]", "bond_dissociation_enthalpy_ev": 4.893}
{"substituent": "acetoxy", "molecule": "CC(=O)Oc1ccc(Cc2ccccc2)cn1", "product": "CC(=O)Oc1c[c]c(Cc2ccccc2)cn1 + [H]", "bond_dissociation_enthalpy_ev": 4.898}
{"substituent": "carboxy", "molecule": "O=C(O)c1ccc(Cc2ccccc2)cn1", "product": "O=C(O)c1c[c]c(Cc2ccccc2)cn1 + [H]", "bond_dissociation_enthalpy_ev": 4.899}
{"substituent": "fluoro", "molecule": "Fc1ccc(Cc2ccccc2)cn1", "product": "Fc1c[c]c(Cc2ccccc2)cn1 + [H]", "bond_dissociation_enthalpy_ev": 4.906}

{"substituent": "methoxy", "molecule": "COc1cccc(OCCN)c1", "product": "COc1cccc([O])c1 + [CH2]CN", "bond_dissociation_enthalpy_ev": 2.912}
{"substituent": "aminomethyl", "molecule": "NCCOc1cccc(CN)c1", "product": "[CH2]CN + NCc1cccc([O])c1", "bond_dissociation_enthalpy_ev": 2.932}
{"substituent": "tert-butyl", "molecule": "CC(C)(C)c1cccc(OCCN)c1", "product": "CC(C)(C)c1cccc([O])c1 + [CH2]CN", "bond_dissociation_enthalpy_ev": 2.938}
{"substituent": "isopropyl", "molecule": "CC(C)c1cccc(OCCN)c1", "product": "CC(C)c1cccc([O])c1 + [CH2]CN", "bond_dissociation_enthalpy_ev": 2.946}
{"substituent": "hydroxy", "molecule": "NCCOc1cccc(O)c1", "product": "[CH2]CN + [O]c1cccc(O)c1", "bond_dissociation_enthalpy_ev": 2.947}
{"substituent": "benzyl", "molecule": "NCCOc1cccc(Cc2ccccc2)c1", "product": "[CH2]CN + [O]c1cccc(Cc2ccccc2)c1", "bond_dissociation_enthalpy_ev": 2.959}
{"substituent": "H", "molecule": "NCCOc1ccccc1", "product": "[CH2]CN + [O]c1ccccc1", "bond_dissociation_enthalpy_ev": 2.964}
{"substituent": "phenyl", "molecule": "NCCOc1cccc(-c2ccccc2)c1", "product": "[CH2]CN + [O]c1cccc(-c2ccccc2)c1", "bond_dissociation_enthalpy_ev": 2.973}
{"substituent": "mercapto", "molecule": "NCCOc1cccc(S)c1", "product": "[CH2]CN + [O]c1cccc(S)c1", "bond_dissociation_enthalpy_ev": 2.978}
{"substituent": "acetoxy", "molecule": "CC(=O)Oc1cccc(OCCN)c1", "product": "CC(=O)Oc1cccc([O])c1 + [CH2]CN", "bond_dissociation_enthalpy_ev": 2.981}
{"substituent": "vinyl", "molecule": "C=Cc1cccc(OCCN)c1", "product": "C=Cc1cccc([O])c1 + [CH2]CN", "bond_dissociation_enthalpy_ev": 2.989}
{"substituent": "acetamido", "molecule": "CC(=O)Nc1cccc(OCCN)c1", "product": "CC(=O)Nc1cccc([O])c1 + [CH2]CN", "bond_dissociation_enthalpy_ev": 2.998}
{"substituent": "methoxycarbonyl", "molecule": "COC(=O)c1cccc(OCCN)c1", "product": "COC(=O)c1cccc([O])c1 + [CH2]CN", "bond_dissociation_enthalpy_ev": 3.006}
{"substituent": "ethynyl", "molecule": "C#Cc1cccc(OCCN)c1", "product": "C#Cc1cccc([O])c1 + [CH2]CN", "bond_dissociation_enthalpy_ev": 3.012}
{"substituent": "carbamoyl", "molecule": "NCCOc1cccc(C(N)=O)c1", "product": "[CH2]CN + NC(=O)c1cccc([O])c1", "bond_dissociation_enthalpy_ev": 3.015}
{"substituent": "acetyl", "molecule": "CC(=O)c1cccc(OCCN)c1", "product": "CC(=O)c1cccc([O])c1 + [CH2]CN", "bond_dissociation_enthalpy_ev": 3.021}
{"substituent": "carboxy", "molecule": "NCCOc1cccc(C(=O)O)c1", "product": "[CH2]CN + [O]c1cccc(C(=O)O)c1", "bond_dissociation_enthalpy_ev": 3.042}
{"substituent": "trifluoromethyl", "molecule": "NCCOc1cccc(C(F)(F)F)c1", "product": "[CH2]CN + [O]c1cccc(C(F)(F)F)c1", "bond_dissociation_enthalpy_ev": 3.054}
{"substituent": "cyano", "molecule": "N#Cc1cccc(OCCN)c1", "product": "N#Cc1cccc([O])c1 + [CH2]CN", "bond_dissociation_enthalpy_ev": 3.093}
{"substituent": "nitro", "molecule": "NCCOc1cccc([N+](=O)[O-])c1", "product": "[CH2]CN + [O]c1cccc([N+](=O)[O-])c1", "bond_dissociation_enthalpy_ev": 3.111}

**Deprotonation enthalpy**

{"substituent": "carboxy", "molecule": "COc1cccc(NC(=O)CC(=O)O)c1", "product": "COc1cccc([N-]C(=O)CC(=O)O)c1", "deprotonation_enthalpy_ev": 14.299}
{"substituent": "methylsulfonyl", "molecule": "COc1cccc(NC(=O)CS(C)(=O)=O)c1", "product": "COc1cccc([N-]C(=O)CS(C)(=O)=O)c1", "deprotonation_enthalpy_ev": 14.602}
{"substituent": "carbamoyl", "molecule": "COc1cccc(NC(=O)CC(N)=O)c1", "product": "COc1cccc([N-]C(=O)CC(N)=O)c1", "deprotonation_enthalpy_ev": 14.650}
{"substituent": "acetamido", "molecule": "COc1cccc(NC(=O)CNC(C)=O)c1", "product": "COc1cccc([N-]C(=O)CNC(C)=O)c1", "deprotonation_enthalpy_ev": 14.690}
{"substituent": "hydroxy", "molecule": "COc1cccc(NC(=O)CO)c1", "product": "COc1cccc([N-]C(=O)CO)c1", "deprotonation_enthalpy_ev": 14.690}
{"substituent": "mercapto", "molecule": "COc1cccc(NC(=O)CS)c1", "product": "COc1cccc([N-]C(=O)CS)c1", "deprotonation_enthalpy_ev": 14.794}
{"substituent": "bromo", "molecule": "COc1cccc(NC(=O)CBr)c1", "product": "COc1cccc([N-]C(=O)CBr)c1", "deprotonation_enthalpy_ev": 14.843}
{"substituent": "acetyl", "molecule": "COc1cccc(NC(=O)CC(C)=O)c1", "product": "COc1cccc([N-]C(=O)CC(C)=O)c1", "deprotonation_enthalpy_ev": 14.865}
{"substituent": "chloro", "molecule": "COc1cccc(NC(=O)CCl)c1", "product": "COc1cccc([N-]C(=O)CCl)c1", "deprotonation_enthalpy_ev": 14.888}
{"substituent": "acetoxy", "molecule": "COc1cccc(NC(=O)COC(C)=O)c1", "product": "COc1cccc([N-]C(=O)COC(C)=O)c1", "deprotonation_enthalpy_ev": 14.924}
{"substituent": "methylthio", "molecule": "COc1cccc(NC(=O)CSC)c1", "product": "COc1cccc([N-]C(=O)CSC)c1", "deprotonation_enthalpy_ev": 14.980}
{"substituent": "ethynyl", "molecule": "C#CCC(=O)Nc1cccc(OC)c1", "product": "C#CCC(=O)[N-]c1cccc(OC)c1", "deprotonation_enthalpy_ev": 14.992}
{"substituent": "vinyl", "molecule": "C=CCC(=O)Nc1cccc(OC)c1", "product": "C=CCC(=O)[N-]c1cccc(OC)c1", "deprotonation_enthalpy_ev": 15.005}
{"substituent": "isopropyl", "molecule": "COc1cccc(NC(=O)CC(C)C)c1", "product": "COc1cccc([N-]C(=O)CC(C)C)c1", "deprotonation_enthalpy_ev": 15.028}
{"substituent": "aminomethyl", "molecule": "COc1cccc(NC(=O)CCN)c1", "product": "COc1cccc([N-]C(=O)CCN)c1", "deprotonation_enthalpy_ev": 15.037}
{"substituent": "ethyl", "molecule": "CCCC(=O)Nc1cccc(OC)c1", "product": "CCCC(=O)[N-]c1cccc(OC)c1", "deprotonation_enthalpy_ev": 15.047}
{"substituent": "cyclopropyl", "molecule": "COc1cccc(NC(=O)CC2CC2)c1", "product": "COc1cccc([N-]C(=O)CC2CC2)c1", "deprotonation_enthalpy_ev": 15.072}
{"substituent": "methyl", "molecule": "CCC(=O)Nc1cccc(OC)c1", "product": "CCC(=O)[N-]c1cccc(OC)c1", "deprotonation_enthalpy_ev": 15.073}
{"substituent": "H", "molecule": "COc1cccc(NC(C)=O)c1", "product": "COc1cccc([N-]C(C)=O)c1", "deprotonation_enthalpy_ev": 15.079}
{"substituent": "dimethylamino", "molecule": "COc1cccc(NC(=O)CN(C)C)c1", "product": "COc1cccc([N-]C(=O)CN(C)C)c1", "deprotonation_enthalpy_ev": 15.165}